Reaction enthalpies from bond strengths (computed, isolated molecules, 298.15 K, bond dissociation enthalpies in kcal/mol, from a machine-learned potential, ±0.5 kcal/mol)

N#C[SiH2]OCB(O)O + hydrogen bromide (Br) -> OB(O)CO[SiH2]Br + hydrogen cyanide (C#N); broken Si-C in N#C[SiH2]OCB(O)O 124.0, Br-H in hydrogen bromide (Br) 87.2; formed Si-Br in OB(O)CO[SiH2]Br 98.6, C-H in hydrogen cyanide (C#N) 126.3; ΔH 211.2 - 224.9 = -13.7 kcal/mol